**Computed reaction enthalpies from bond strengths (gas phase, 298.15 K, bond dissociation enthalpies in kcal/mol, machine-learned potential, ±0.5 kcal/mol)**

ON=CCc1ccccc1 + chlorine, ClCl → chloromethylbenzene, ClCc1ccccc1 + ON=CCl; broken C-C in ON=CCc1ccccc1 84.8, Cl-Cl in chlorine, ClCl 57.8; formed C-Cl in chloromethylbenzene, ClCc1ccccc1 71.6, C-Cl in ON=CCl 89.8; ΔH 142.6 - 161.4 = -18.8 kcal/mol

ON=COC(F)(F)F + ammonia, N → NC(F)(F)F + OC=NO; broken C-O in ON=COC(F)(F)F 72.3, N-H in ammonia, N 107.2; formed C-N in NC(F)(F)F 104.3, O-H in OC=NO 84.9; ΔH 179.5 - 189.2 = -9.7 kcal/mol

ON=Cc1ccccc1 + ammonia, N → aniline, Nc1ccccc1 + C=NO; broken C-C in ON=Cc1ccccc1 112.1, N-H in ammonia, N 107.2; formed C-N in aniline, Nc1ccccc1 103.9, C-H in C=NO 105.3; ΔH 219.3 - 209.2 = 10.1 kcal/mol

ON=Cc1ccco1 + hydrogen chloride, Cl → ON=Cc1ccc(Cl)o1 + hydrogen, [H][H]; broken C-H in ON=Cc1ccco1 119.8, Cl-H in hydrogen chloride, Cl 103.0; formed C-Cl in ON=Cc1ccc(Cl)o1 101.1, H-H in hydrogen, [H][H] 104.1; ΔH 222.8 - 205.2 = 17.6 kcal/mol

CC(=O)NC=O + methane, C → N-methylacetamide, CNC(C)=O + formaldehyde, C=O; broken N-C in CC(=O)NC=O 101.2, C-H in methane, C 104.7; formed N-C in N-methylacetamide, CNC(C)=O 94.3, C-H in formaldehyde, C=O 88.1; ΔH 205.9 - 182.4 = 23.5 kcal/mol